Conformers, calculated (gas phase, atoms numbered as in the SMILES, hydrogens last, ±0.4 kJ/mol):

N#Cc1ccc([C@H]2COC(=O)[C@@H]2[C@@H]2CO2)cc1:

conformer	shape	energy above the lowest (kJ/mol)
1	C5-C6-C7-C8 139°; C10-C12-C13-C14 25°	0.0
2	C5-C6-C7-C8 125°; C10-C12-C13-C14 16°	0.2
3	C5-C6-C7-C8 125°; C10-C12-C13-C14 -69°	4.3
4	C5-C6-C7-C8 146°; C10-C12-C13-C14 -93°	4.9
5	C5-C6-C7-C8 -60°; C10-C12-C13-C14 162°	7.3

CC/C(=C/OC)C1CC1:

conformer	shape	energy above the lowest (kJ/mol)
1	C1-C2-C3-C4 116°; C3-C4-O5-C6 -167°; C2-C3-C7-C8 -133°	0.0
2	C1-C2-C3-C4 -116°; C3-C4-O5-C6 177°; C2-C3-C7-C8 -89°	3.0
3	C1-C2-C3-C4 -117°; C3-C4-O5-C6 -48°; C2-C3-C7-C8 132°	9.4